## Calculated enthalpies of isomers (gas phase, 298.15 K)

### C7H7F2NO2 (±0.2 kcal/mol)

isomer: ΔH relative to the lowest isomer listed (kcal/mol)
O=[N+]([O-])[C@@H]1C=C[C@H](C(F)F)C=C1: 0.0
O=[N+]([O-])[C@@H]1C=C[C@@H](C(F)F)C=C1: 0.9

### C10H13BN6O4S2 (±1 kcal/mol)

O=C(Nc1ncc2nonc2n1)N[C@H]1C[C@@H](CB(O)O)SCS1: 0.0
O=C(c1nsnc1Cc1nnns1)N(C1CC1)[C@H](CO)B(O)O: 12.3

### C9H19BO2 (±0.5 kcal/mol)

CC(C)[C@@H]1CC[C@@H](B(O)O)CC1: 0.0
CC[C@]1(C)CCCC[C@H]1B(O)O: 1.0
CC(C)(C)[C@H]1CC[C@@H](B(O)O)C1: 3.0

### C14H18N6O2S (±0.3 kcal/mol)

CO[C@H]1Cc2nccnc2[C@@H]1N(C)c1c(NN)csc1/C=N\O: 0.0
CO[C@H]1Cc2nccnc2[C@H]1N(C)c1c(NN)csc1/C=N\O: 1.6
CO[C@H]1Cc2nccnc2[C@@H]1N(C)c1c(NN)csc1/C=N/O: 1.7
CO[C@H]1Cc2nccnc2[C@H]1N(C)c1c(NN)csc1/C=N/O: 1.9

### C13H23BrN4O4 (±0.3 kcal/mol)

CN(C[C@H]1NCCCO1)[C@H]1[C@H](O)[C@@](Br)(C=O)CN[C@@H]1C(N)=O: 0.0
CN(C[C@H]1NCCCO1)[C@H]1[C@@H](C(N)=O)NC[C@](Br)(C=O)[C@@H]1O: 1.5
CN(C[C@H]1NCCCO1)[C@H]1[C@H](O)[C@](Br)(C=O)CN[C@@H]1C(N)=O: 2.7
CN(C[C@H]1NCCCO1)[C@H]1[C@H](C(N)=O)NC[C@](Br)(C=O)[C@H]1O: 6.3

### C12H15BrO (±0.2 kcal/mol)

COc1ccc([C@H]2CC[C@H](Br)C2)cc1: 0.0
COc1ccc([C@H]2CC[C@@H](Br)C2)cc1: 0.1

### C9H16F3NOS (±0.2 kcal/mol)

CO[C@H]1CNCCC[C@@]1(C)SC(F)(F)F: 0.0
CO[C@H]1CNCCC[C@]1(C)SC(F)(F)F: 0.3

### C11H14O2 (±0.2 kcal/mol)

O[C@H](c1ccccc1)[C@@H]1CCCO1: 0.0
O[C@H](c1ccccc1)[C@H]1CCCO1: 0.3